Bonds broken and formed (calculated, gas phase, 298.15 K, bond dissociation enthalpies in kJ/mol, machine-learned potential, ±2 kJ/mol)

O=Cc1csc(O)n1 + chloromethane, CCl -> COc1nc(C=O)cs1 + hydrogen chloride, Cl
Broken: O-H in O=Cc1csc(O)n1 343, C-Cl in chloromethane, CCl 350
Formed: O-C in COc1nc(C=O)cs1 253, H-Cl in hydrogen chloride, Cl 431
ΔH = 693 - 684 = 9 kJ/mol